A relaxed molecule, calculated positions (Å). Atoms in the order of the SMILES, hydrogens last

CC(=O)Nc1cc(S)on1

16
CC(=O)Nc1cc(S)on1
C -2.741 1.411 -0.588
C -1.682 0.443 -0.128
O -1.950 -0.600 0.429
N -0.392 0.828 -0.406
C 0.744 0.102 -0.091
C 0.853 -1.159 0.551
C 2.197 -1.349 0.587
S 3.141 -2.663 1.227
O 2.848 -0.320 0.027
N 1.905 0.619 -0.412
H -3.461 1.536 0.215
H -3.261 0.973 -1.439
H -2.342 2.381 -0.877
H -0.231 1.709 -0.863
H 0.063 -1.787 0.910
H 4.309 -2.126 0.856